## Electron affinities of radicals (computed, gas phase, 298.15 K, from a machine-learned potential, ±2 kJ/mol)

radical,anion,electron affinity (kJ/mol)
CSCNC(=O)c1cccc(C[NH])c1,CSCNC(=O)c1cccc(C[NH-])c1,139.0
CSC[N]C(=O)c1cccc(CN)c1,CSC[N-]C(=O)c1cccc(CN)c1,310.4